# Calculated isomers (gas phase, 298.15 K)

## C15H16F4N2O3 (±0.015 eV)

isomer: ΔH relative to the lowest isomer listed (eV)
Cc1cc(NC(=O)[C@@H](F)C(F)(F)F)cc(OC(=O)[C@H]2CC[C@@H]2N)c1: 0.031
Cc1cc(NC(=O)[C@@H](F)C(F)(F)F)cc(OC(=O)[C@@H]2CC[C@@H]2N)c1: 0.027
Cc1cc(NC(=O)[C@@H](F)C(F)(F)F)cc(OC(=O)[C@@H]2CC[C@H]2N)c1: 0.023
Cc1cc(NC(=O)[C@@H](F)C(F)(F)F)cc(OC(=O)[C@H]2CC[C@H]2N)c1: 0.000

## C10H7F6N (±0.012 eV)

FC(F)(F)c1ccc([C@@H]2N[C@@H]2C(F)(F)F)cc1: 0.100
FC(F)(F)c1ccc([C@@H]2N[C@H]2C(F)(F)F)cc1: 0.000

## C12H15N (±0.01 eV)

C=CC[C@@H]1CC[C@@H]1c1ccncc1: 0.064
C=CC[C@@H]1CC[C@H]1c1ccncc1: 0.000

## C10H20N2 (±0.01 eV)

CC(C)[C@@H]1CN[C@@H]2NCC[C@H]2C1: 0.296
CC(C)[C@@H]1CN[C@H]2NCC[C@@H]2C1: 0.096
CC(C)[C@@H]1CN[C@@H]2NCC[C@@H]2C1: 0.064
CC(C)[C@@H]1CN[C@H]2NCC[C@H]2C1: 0.000

## C7H14N2O (±0.02 eV)

ON1CCN(C2CC2)CC1: 3.123
C=C(C)/C(CN(C)C)=N/O: 2.856
CC(=O)N[N@@]1C[C@@H]1C(C)C: 1.847
NN[C@@H]1CCC[C@H](C=O)C1: 1.408
C=CCN(C=O)CN(C)C: 1.394
CC(=O)[C@@H]1CC[C@H](NN)C1: 1.351
CC(=O)NN1CCCCC1: 0.773
CC(=O)NCC(=N)C(C)C: 0.000

## C8H6BrNO2 (±0.01 eV)

O=[N+]([O-])c1ccc(/C=C\Br)cc1: 0.047
O=[N+]([O-])c1ccc(/C=C/Br)cc1: 0.000

## C7H8N2OS (±0.02 eV)

O=N[C@@H](CS)c1ccncc1: 2.856
NC(=S)NOc1ccccc1: 1.733
ONC(=S)Nc1ccccc1: 1.722
N#CCCOC(=S)CCC#N: 1.262
N#C[C@@](O)(CN)c1cccs1: 1.006
NCC(=O)/N=C/c1cccs1: 0.882
C=CNC(=O)Nc1cccs1: 0.505
O=C(NS)Nc1ccccc1: 0.000

## C8H6N6O3 (±0.012 eV)

COC(=O)/C(=N\O)c1nnc2ncncc2n1: 0.002
COC(=O)/C(=N/O)c1nnc2ncncc2n1: 0.000